Distorted molecules: calculated positions (Å) and forces (eV/Å, ±0.009); atoms in the order of the SMILES, hydrogens last

CN(C)C(=O)CS:

Energy above the relaxed shape: 1.339 eV

atom x y z Fx Fy Fz
C1 0.737 -1.334 -0.482 0.922 1.388 -0.248
N2 0.206 0.015 -0.619 -3.057 2.481 -2.189
C3 -0.615 0.320 -1.894 0.059 -1.671 1.199
C4 -0.198 0.951 0.277 4.287 -2.787 4.352
O5 -0.811 1.948 0.104 -1.371 1.493 -0.335
C6 0.539 0.634 1.816 -1.768 -0.290 -3.424
S7 -0.382 -0.670 2.589 0.037 -0.464 0.649
H8 -0.076 -2.059 -0.462 0.198 -0.154 0.659
H9 1.469 -1.314 0.420 -1.305 -0.703 -1.950
H10 1.202 -1.432 -1.500 0.372 -0.537 1.276
H11 0.026 0.044 -2.689 0.381 -0.296 -1.096
H12 -0.931 1.356 -1.983 0.428 -0.158 0.369
H13 -1.532 -0.315 -1.884 0.658 0.333 -0.110
H14 0.553 1.571 2.305 0.208 0.663 0.740
H15 1.489 0.163 1.644 0.678 0.473 0.011
H16 -1.513 -0.008 2.644 -0.728 0.229 0.097

C#C/C=C\C(=O)CC(C)=O:

Energy above the relaxed shape: 2.376 eV

atom x y z Fx Fy Fz
C1 2.114 -1.295 -0.748 -13.496 -0.532 -4.673
C2 0.845 -1.355 -1.130 6.373 -0.167 1.562
C3 -0.527 -1.500 -1.763 6.227 0.960 2.915
C4 -1.533 -0.898 -1.234 -4.985 -0.225 -0.739
C5 -1.887 -0.256 0.066 6.266 -0.683 -1.208
O6 -2.951 0.065 0.352 -5.738 1.077 0.851
C7 -0.743 0.095 1.004 -0.053 -1.481 -0.986
C8 0.052 1.192 0.458 2.767 4.934 -4.378
C9 1.347 1.617 1.224 -2.912 0.090 1.586
O10 -0.147 1.877 -0.629 -0.420 -3.201 3.932
H11 2.994 -1.293 -0.377 5.518 0.104 2.285
H12 -0.412 -1.971 -2.666 -0.641 -1.038 -2.071
H13 -2.419 -1.096 -1.872 0.048 0.607 0.689
H14 -0.078 -0.808 1.122 -0.621 1.034 0.493
H15 -1.233 0.489 1.870 0.063 -0.275 1.020
H16 1.893 0.700 1.343 0.674 -0.099 0.434
H17 0.948 2.023 2.232 0.935 -0.909 -1.212
H18 1.886 2.435 0.771 -0.007 -0.199 -0.499

C#C[C@H](O)C[C@H]1CO1:

Energy above the relaxed shape: 6.700 eV

atom x y z Fx Fy Fz
C1 1.445 -0.671 2.394 2.089 -4.362 21.903
C2 1.350 -0.522 1.316 -2.102 5.932 -16.277
C3 1.247 0.320 0.000 -0.556 -2.489 1.081
O4 2.060 1.431 -0.100 5.365 -1.361 2.120
C5 -0.131 0.759 -0.391 -3.312 0.202 2.274
C6 -1.126 -0.496 -0.281 5.746 4.193 1.701
C7 -2.093 -0.354 -1.158 -10.928 -0.315 -7.254
O8 -0.999 -1.196 -1.529 -1.170 -0.558 0.609
H9 1.576 -0.972 3.770 -0.505 1.132 -5.465
H10 1.488 -0.567 -0.564 0.555 0.488 -2.079
H11 3.074 1.115 0.303 -4.351 1.505 -1.826
H12 -0.644 1.619 0.272 1.621 -1.817 -0.909
H13 -0.280 1.159 -1.417 0.802 -0.592 0.553
H14 -1.405 -0.879 0.648 0.546 -1.353 1.339
H15 -3.314 -1.045 -0.924 3.768 1.774 -0.560
H16 -2.588 0.557 -1.994 2.433 -2.380 2.787

CO[C@](O)(CNC(C)=O)[C@H]1CO1:

Energy above the relaxed shape: 0.172 eV

atom x y z Fx Fy Fz
C1 3.103 0.754 0.392 -0.008 -0.018 0.021
O2 1.769 1.234 0.363 0.004 0.006 -0.009
C3 0.801 0.241 0.109 -0.010 0.004 -0.009
O4 1.012 -0.398 -1.114 -0.012 0.009 -0.009
C5 -0.516 1.013 0.124 0.005 0.062 -0.050
N6 -1.642 0.235 -0.331 2.112 2.736 -3.040
C7 -1.899 0.081 -1.648 0.096 0.105 -0.084
C8 -3.094 -0.762 -1.999 -0.007 -0.012 0.004
O9 -1.207 0.611 -2.513 -0.052 -0.040 0.034
C10 0.844 -0.858 1.161 0.024 -0.027 0.006
C11 0.665 -0.559 2.576 -0.003 0.009 -0.010
O12 -0.394 -1.160 1.821 -0.014 -0.004 -0.016
H13 3.275 0.109 1.257 0.000 -0.002 -0.004
H14 3.342 0.210 -0.520 -0.003 -0.005 -0.010
H15 3.741 1.628 0.473 0.012 0.019 -0.001
H16 0.552 0.103 -1.806 0.015 -0.008 0.012
H17 -0.717 1.381 1.127 -0.001 -0.013 -0.014
H18 -0.392 1.867 -0.540 0.007 -0.016 0.020
H19 -2.056 -0.320 0.282 -2.167 -2.826 3.132
H20 -2.769 -1.570 -2.650 0.004 -0.001 0.003
H21 -3.593 -1.175 -1.125 0.002 -0.002 0.006
H22 -3.797 -0.147 -2.557 0.003 0.003 0.004
H23 1.411 -1.735 0.873 -0.013 0.019 0.006
H24 1.114 -1.202 3.320 0.007 -0.009 0.006
H25 0.487 0.467 2.874 0.001 0.010 0.002